Enthalpies of homolysis of O=CCCCB(O)O, calculated (gas phase, 298.15 K, machine-learned potential, ±0.5 kcal/mol)

bond,radicals formed,enthalpy of homolysis (kcal/mol)
B-O,O=CCCC[B]O + [OH],151.2
O-H,[O]B(O)CCCC=O + [H],116.2
C-B,[CH2]CCC=O + O[B]O,104.5
C-H,O=CC[CH]CB(O)O + [H],98.0
C-H,O=CCC[CH]B(O)O + [H],97.1
C-H,O=C[CH]CCB(O)O + [H],93.0
C-H,O=[C]CCCB(O)O + [H],90.4
C-C,[CH2]CC=O + [CH2]B(O)O,85.9
C-C,[CH]=O + [CH2]CCB(O)O,84.7
C-C,[CH2]C=O + [CH2]CB(O)O,82.7